Electron affinities of radicals, calculated (gas phase, 298.15 K, from a machine-learned potential, ±0.02 eV)

radical: anion; electron affinity (eV)
[CH2]S(=O)(=O)C1CCC(=O)C(C(=O)O)C1: [CH2-]S(=O)(=O)C1CCC(=O)C(C(=O)O)C1; 2.865
CS(=O)(=O)[C]1CCC(=O)C(C(=O)O)C1: CS(=O)(=O)[C-]1CCC(=O)C(C(=O)O)C1; 2.593
CS(=O)(=O)C1CCC(=O)[C](C(=O)O)C1: CS(=O)(=O)C1CCC(=O)[C-](C(=O)O)C1; 3.476
CS(=O)(=O)C1CCC(=O)C(C([O])=O)C1: CS(=O)(=O)C1CCC(=O)C(C(=O)[O-])C1; 4.360
[CH2]S(=O)(=O)C1CCC(=O)C(C(N)=O)C1: [CH2-]S(=O)(=O)C1CCC(=O)C(C(N)=O)C1; 2.597
CS(=O)(=O)[C]1CCC(=O)C(C(N)=O)C1: CS(=O)(=O)[C-]1CCC(=O)C(C(N)=O)C1; 2.386
CS(=O)(=O)C1C[CH]C(=O)C(C(N)=O)C1: CS(=O)(=O)C1C[CH-]C(=O)C(C(N)=O)C1; 2.640
CS(=O)(=O)C1CCC(=O)[C](C(N)=O)C1: CS(=O)(=O)C1CCC(=O)[C-](C(N)=O)C1; 3.011
CS(=O)(=O)C1CCC(=O)C(C([NH])=O)C1: CS(=O)(=O)C1CCC(=O)C(C([NH-])=O)C1; 3.559
[CH2]S(=O)(=O)C1CCC(=O)C(C=O)C1: [CH2-]S(=O)(=O)C1CCC(=O)C(C=O)C1; 2.670
CS(=O)(=O)[C]1CCC(=O)C(C=O)C1: CS(=O)(=O)[C-]1CCC(=O)C(C=O)C1; 2.423
CS(=O)(=O)C1C[CH]C(=O)C(C=O)C1: CS(=O)(=O)C1C[CH-]C(=O)C(C=O)C1; 2.446
CS(=O)(=O)C1CCC(=O)[C](C=O)C1: CS(=O)(=O)C1CCC(=O)[C-](C=O)C1; 3.130
[CH2]S(=O)(=O)C1CCC(=O)C(CN)C1: [CH2-]S(=O)(=O)C1CCC(=O)C(CN)C1; 2.552
CS(=O)(=O)[C]1CCC(=O)C(CN)C1: CS(=O)(=O)[C-]1CCC(=O)C(CN)C1; 2.243
CS(=O)(=O)C1C[CH]C(=O)C(CN)C1: CS(=O)(=O)C1C[CH-]C(=O)C(CN)C1; 2.274
CS(=O)(=O)C1CCC(=O)[C](CN)C1: CS(=O)(=O)C1CCC(=O)[C-](CN)C1; 2.192
CS(=O)(=O)C1CCC(=O)C(C[NH])C1: CS(=O)(=O)C1CCC(=O)C(C[NH-])C1; 1.647
[CH2]S(=O)(=O)C1CCC(=O)C(Cl)C1: [CH2-]S(=O)(=O)C1CCC(=O)C(Cl)C1; 2.678
CS(=O)(=O)[C]1CCC(=O)C(Cl)C1: CS(=O)(=O)[C-]1CCC(=O)C(Cl)C1; 2.470
CS(=O)(=O)C1C[CH]C(=O)C(Cl)C1: CS(=O)(=O)C1C[CH-]C(=O)C(Cl)C1; 2.386
CS(=O)(=O)C1CCC(=O)[C](Cl)C1: CS(=O)(=O)C1CCC(=O)[C-](Cl)C1; 2.358
[CH2]S(=O)(=O)C1CCC(=O)C(O)C1: [CH2-]S(=O)(=O)C1CCC(=O)C(O)C1; 2.615
CS(=O)(=O)[C]1CCC(=O)C(O)C1: CS(=O)(=O)[C-]1CCC(=O)C(O)C1; 2.327
CS(=O)(=O)C1C[CH]C(=O)C(O)C1: CS(=O)(=O)C1C[CH-]C(=O)C(O)C1; 2.536
CS(=O)(=O)C1CCC(=O)[C](O)C1: CS(=O)(=O)C1CCC(=O)[C-](O)C1; 1.777
CS(=O)(=O)C1CCC(=O)C([O])C1: CS(=O)(=O)C1CCC(=O)C([O-])C1; 2.996
[CH2]S(=O)(=O)C1CCC(=O)C(S(C)(=O)=O)C1: [CH2-]S(=O)(=O)C1CCC(=O)C(S(C)(=O)=O)C1; 2.742
CS(=O)(=O)[C]1CCC(=O)C(S(C)(=O)=O)C1: CS(=O)(=O)[C-]1CCC(=O)C(S(C)(=O)=O)C1; 2.483
CS(=O)(=O)C1C[CH]C(=O)C(S(C)(=O)=O)C1: CS(=O)(=O)C1C[CH-]C(=O)C(S(C)(=O)=O)C1; 2.709
CS(=O)(=O)[C]1CC(S(C)(=O)=O)CCC1=O: CS(=O)(=O)[C-]1CC(S(C)(=O)=O)CCC1=O; 3.315
[CH2]S(=O)(=O)C1CC(S(C)(=O)=O)CCC1=O: [CH2-]S(=O)(=O)C1CC(S(C)(=O)=O)CCC1=O; 2.935
[CH2]S(=O)(=O)C1CCC(=O)C(S)C1: [CH2-]S(=O)(=O)C1CCC(=O)C(S)C1; 2.742
CS(=O)(=O)[C]1CCC(=O)C(S)C1: CS(=O)(=O)[C-]1CCC(=O)C(S)C1; 2.388
CS(=O)(=O)C1C[CH]C(=O)C(S)C1: CS(=O)(=O)C1C[CH-]C(=O)C(S)C1; 2.531
CS(=O)(=O)C1CCC(=O)[C](S)C1: CS(=O)(=O)C1CCC(=O)[C-](S)C1; 2.098
CS(=O)(=O)C1CCC(=O)C([S])C1: CS(=O)(=O)C1CCC(=O)C([S-])C1; 3.082